**Bonds broken and formed, computed (isolated molecules, 298.15 K, bond dissociation enthalpies in kcal/mol, ±0.5 kcal/mol)**

CC(=O)CBCCCl + F (hydrogen fluoride) → FCCl + CBCC(C)=O
Broken: C-C in CC(=O)CBCCCl 81.0, F-H in F (hydrogen fluoride) 136.3
Formed: C-F in FCCl 109.7, C-H in CBCC(C)=O 95.1
ΔH = 217.3 - 204.8 = 12.5 kcal/mol